**Bond dissociation enthalpy by substituent, calculated (isolated molecules, 298.15 K, ±0.02 eV)**

{"substituent": "methylthio", "molecule": "CSCNC(=O)CO", "product": "CSC[N]C(=O)CO + [H]", "bond_dissociation_enthalpy_ev": 4.649}
{"substituent": "tert-butyl", "molecule": "CC(C)(C)CNC(=O)CO", "product": "CC(C)(C)C[N]C(=O)CO + [H]", "bond_dissociation_enthalpy_ev": 4.657}
{"substituent": "mercapto", "molecule": "O=C(CO)NCS", "product": "O=C(CO)[N]CS + [H]", "bond_dissociation_enthalpy_ev": 4.660}
{"substituent": "methyl", "molecule": "CCNC(=O)CO", "product": "CC[N]C(=O)CO + [H]", "bond_dissociation_enthalpy_ev": 4.666}
{"substituent": "isopropyl", "molecule": "CC(C)CNC(=O)CO", "product": "CC(C)C[N]C(=O)CO + [H]", "bond_dissociation_enthalpy_ev": 4.670}
{"substituent": "ethyl", "molecule": "CCCNC(=O)CO", "product": "CCC[N]C(=O)CO + [H]", "bond_dissociation_enthalpy_ev": 4.671}
{"substituent": "H", "molecule": "CNC(=O)CO", "product": "C[N]C(=O)CO + [H]", "bond_dissociation_enthalpy_ev": 4.674}
{"substituent": "dimethylamino", "molecule": "CN(C)CNC(=O)CO", "product": "CN(C)C[N]C(=O)CO + [H]", "bond_dissociation_enthalpy_ev": 4.678}
{"substituent": "4-pyridyl", "molecule": "O=C(CO)NCc1ccncc1", "product": "O=C(CO)[N]Cc1ccncc1 + [H]", "bond_dissociation_enthalpy_ev": 4.690}
{"substituent": "hydroxymethyl", "molecule": "O=C(CO)NCCO", "product": "O=C(CO)[N]CCO + [H]", "bond_dissociation_enthalpy_ev": 4.690}
{"substituent": "cyclopropyl", "molecule": "O=C(CO)NCC1CC1", "product": "O=C(CO)[N]CC1CC1 + [H]", "bond_dissociation_enthalpy_ev": 4.690}
{"substituent": "aminomethyl", "molecule": "NCCNC(=O)CO", "product": "NCC[N]C(=O)CO + [H]", "bond_dissociation_enthalpy_ev": 4.694}
{"substituent": "amino", "molecule": "NCNC(=O)CO", "product": "NC[N]C(=O)CO + [H]", "bond_dissociation_enthalpy_ev": 4.695}
{"substituent": "vinyl", "molecule": "C=CCNC(=O)CO", "product": "C=CC[N]C(=O)CO + [H]", "bond_dissociation_enthalpy_ev": 4.702}
{"substituent": "phenyl", "molecule": "O=C(CO)NCc1ccccc1", "product": "O=C(CO)[N]Cc1ccccc1 + [H]", "bond_dissociation_enthalpy_ev": 4.705}
{"substituent": "4-(trifluoromethyl)phenyl", "molecule": "O=C(CO)NCc1ccc(C(F)(F)F)cc1", "product": "O=C(CO)[N]Cc1ccc(C(F)(F)F)cc1 + [H]", "bond_dissociation_enthalpy_ev": 4.713}
{"substituent": "propynyl", "molecule": "CC#CCNC(=O)CO", "product": "CC#CC[N]C(=O)CO + [H]", "bond_dissociation_enthalpy_ev": 4.720}
{"substituent": "ethynyl", "molecule": "C#CCNC(=O)CO", "product": "C#CC[N]C(=O)CO + [H]", "bond_dissociation_enthalpy_ev": 4.723}
{"substituent": "bromo", "molecule": "O=C(CO)NCBr", "product": "O=C(CO)[N]CBr + [H]", "bond_dissociation_enthalpy_ev": 4.727}
{"substituent": "benzyl", "molecule": "O=C(CO)NCCc1ccccc1", "product": "O=C(CO)[N]CCc1ccccc1 + [H]", "bond_dissociation_enthalpy_ev": 4.733}
{"substituent": "hydroxy", "molecule": "O=C(CO)NCO", "product": "O=C(CO)[N]CO + [H]", "bond_dissociation_enthalpy_ev": 4.734}
{"substituent": "carbamoyl", "molecule": "NC(=O)CNC(=O)CO", "product": "NC(=O)C[N]C(=O)CO + [H]", "bond_dissociation_enthalpy_ev": 4.740}
{"substituent": "methoxy", "molecule": "COCNC(=O)CO", "product": "COC[N]C(=O)CO + [H]", "bond_dissociation_enthalpy_ev": 4.742}
{"substituent": "cyano", "molecule": "N#CCNC(=O)CO", "product": "N#CC[N]C(=O)CO + [H]", "bond_dissociation_enthalpy_ev": 4.745}
{"substituent": "trifluoromethyl", "molecule": "O=C(CO)NCC(F)(F)F", "product": "O=C(CO)[N]CC(F)(F)F + [H]", "bond_dissociation_enthalpy_ev": 4.748}
{"substituent": "acetyl", "molecule": "CC(=O)CNC(=O)CO", "product": "CC(=O)C[N]C(=O)CO + [H]", "bond_dissociation_enthalpy_ev": 4.757}
{"substituent": "methoxycarbonyl", "molecule": "COC(=O)CNC(=O)CO", "product": "COC(=O)C[N]C(=O)CO + [H]", "bond_dissociation_enthalpy_ev": 4.758}
{"substituent": "carboxy", "molecule": "O=C(O)CNC(=O)CO", "product": "O=C(O)C[N]C(=O)CO + [H]", "bond_dissociation_enthalpy_ev": 4.766}
{"substituent": "formyl", "molecule": "O=CCNC(=O)CO", "product": "O=CC[N]C(=O)CO + [H]", "bond_dissociation_enthalpy_ev": 4.766}
{"substituent": "fluoro", "molecule": "O=C(CO)NCF", "product": "O=C(CO)[N]CF + [H]", "bond_dissociation_enthalpy_ev": 4.776}
{"substituent": "chloro", "molecule": "O=C(CO)NCCl", "product": "O=C(CO)[N]CCl + [H]", "bond_dissociation_enthalpy_ev": 4.782}
{"substituent": "acetamido", "molecule": "CC(=O)NCNC(=O)CO", "product": "CC(=O)NC[N]C(=O)CO + [H]", "bond_dissociation_enthalpy_ev": 4.802}
{"substituent": "methylsulfonyl", "molecule": "CS(=O)(=O)CNC(=O)CO", "product": "CS(=O)(=O)C[N]C(=O)CO + [H]", "bond_dissociation_enthalpy_ev": 4.818}
{"substituent": "acetoxy", "molecule": "CC(=O)OCNC(=O)CO", "product": "CC(=O)OC[N]C(=O)CO + [H]", "bond_dissociation_enthalpy_ev": 4.828}
{"substituent": "nitro", "molecule": "O=C(CO)NC[N+](=O)[O-]", "product": "O=C(CO)[N]C[N+](=O)[O-] + [H]", "bond_dissociation_enthalpy_ev": 4.839}

{"substituent": "methyl", "molecule": "CC(=S)CCO", "product": "C[C]=S + [CH2]CO", "bond_dissociation_enthalpy_ev": 3.671}
{"substituent": "H", "molecule": "OCCC=S", "product": "[CH2]CO + [CH]=S", "bond_dissociation_enthalpy_ev": 3.682}
{"substituent": "bromo", "molecule": "OCCC(=S)Br", "product": "[CH2]CO + S=[C]Br", "bond_dissociation_enthalpy_ev": 3.703}
{"substituent": "amino", "molecule": "NC(=S)CCO", "product": "N[C]=S + [CH2]CO", "bond_dissociation_enthalpy_ev": 3.801}
{"substituent": "acetoxy", "molecule": "CC(=O)OC(=S)CCO", "product": "CC(=O)O[C]=S + [CH2]CO", "bond_dissociation_enthalpy_ev": 3.857}
{"substituent": "trifluoromethoxy", "molecule": "OCCC(=S)OC(F)(F)F", "product": "[CH2]CO + FC(F)(F)O[C]=S", "bond_dissociation_enthalpy_ev": 3.869}
{"substituent": "hydroxy", "molecule": "OCCC(O)=S", "product": "[CH2]CO + O[C]=S", "bond_dissociation_enthalpy_ev": 4.071}

{"substituent": "methylthio", "molecule": "CSc1cccc(OCCN)c1", "product": "CSc1c[c]cc(OCCN)c1 + [H]", "bond_dissociation_enthalpy_ev": 4.829}
{"substituent": "dimethylamino", "molecule": "CN(C)c1cccc(OCCN)c1", "product": "CN(C)c1c[c]cc(OCCN)c1 + [H]", "bond_dissociation_enthalpy_ev": 4.859}
{"substituent": "tert-butyl", "molecule": "CC(C)(C)c1cccc(OCCN)c1", "product": "CC(C)(C)c1c[c]cc(OCCN)c1 + [H]", "bond_dissociation_enthalpy_ev": 4.863}
{"substituent": "isopropyl", "molecule": "CC(C)c1cccc(OCCN)c1", "product": "CC(C)c1c[c]cc(OCCN)c1 + [H]", "bond_dissociation_enthalpy_ev": 4.865}
{"substituent": "ethyl", "molecule": "CCc1cccc(OCCN)c1", "product": "CCc1c[c]cc(OCCN)c1 + [H]", "bond_dissociation_enthalpy_ev": 4.868}
{"substituent": "cyclopropyl", "molecule": "NCCOc1cccc(C2CC2)c1", "product": "NCCOc1c[c]cc(C2CC2)c1 + [H]", "bond_dissociation_enthalpy_ev": 4.868}
{"substituent": "methyl", "molecule": "Cc1cccc(OCCN)c1", "product": "Cc1c[c]cc(OCCN)c1 + [H]", "bond_dissociation_enthalpy_ev": 4.869}
{"substituent": "amino", "molecule": "NCCOc1cccc(N)c1", "product": "NCCOc1c[c]cc(N)c1 + [H]", "bond_dissociation_enthalpy_ev": 4.870}
{"substituent": "aminomethyl", "molecule": "NCCOc1cccc(CN)c1", "product": "NCCOc1c[c]cc(CN)c1 + [H]", "bond_dissociation_enthalpy_ev": 4.872}
{"substituent": "H", "molecule": "NCCOc1ccccc1", "product": "NCCOc1c[c]ccc1 + [H]", "bond_dissociation_enthalpy_ev": 4.873}
{"substituent": "phenyl", "molecule": "NCCOc1cccc(-c2ccccc2)c1", "product": "NCCOc1c[c]cc(-c2ccccc2)c1 + [H]", "bond_dissociation_enthalpy_ev": 4.874}
{"substituent": "methoxy", "molecule": "COc1cccc(OCCN)c1", "product": "COc1c[c]cc(OCCN)c1 + [H]", "bond_dissociation_enthalpy_ev": 4.876}
{"substituent": "benzyl", "molecule": "NCCOc1cccc(Cc2ccccc2)c1", "product": "NCCOc1c[c]cc(Cc2ccccc2)c1 + [H]", "bond_dissociation_enthalpy_ev": 4.878}
{"substituent": "hydroxymethyl", "molecule": "NCCOc1cccc(CO)c1", "product": "NCCOc1c[c]cc(CO)c1 + [H]", "bond_dissociation_enthalpy_ev": 4.879}
{"substituent": "vinyl", "molecule": "C=Cc1cccc(OCCN)c1", "product": "C=Cc1c[c]cc(OCCN)c1 + [H]", "bond_dissociation_enthalpy_ev": 4.879}
{"substituent": "mercapto", "molecule": "NCCOc1cccc(S)c1", "product": "NCCOc1c[c]cc(S)c1 + [H]", "bond_dissociation_enthalpy_ev": 4.880}
{"substituent": "bromo", "molecule": "NCCOc1cccc(Br)c1", "product": "NCCOc1c[c]cc(Br)c1 + [H]", "bond_dissociation_enthalpy_ev": 4.885}
{"substituent": "hydroxy", "molecule": "NCCOc1cccc(O)c1", "product": "NCCOc1c[c]cc(O)c1 + [H]", "bond_dissociation_enthalpy_ev": 4.886}
{"substituent": "methoxycarbonyl", "molecule": "COC(=O)c1cccc(OCCN)c1", "product": "COC(=O)c1c[c]cc(OCCN)c1 + [H]", "bond_dissociation_enthalpy_ev": 4.886}
{"substituent": "chloro", "molecule": "NCCOc1cccc(Cl)c1", "product": "NCCOc1c[c]cc(Cl)c1 + [H]", "bond_dissociation_enthalpy_ev": 4.890}
{"substituent": "carbamoyl", "molecule": "NCCOc1cccc(C(N)=O)c1", "product": "NCCOc1c[c]cc(C(N)=O)c1 + [H]", "bond_dissociation_enthalpy_ev": 4.891}
{"substituent": "acetyl", "molecule": "CC(=O)c1cccc(OCCN)c1", "product": "CC(=O)c1c[c]cc(OCCN)c1 + [H]", "bond_dissociation_enthalpy_ev": 4.891}
{"substituent": "methylsulfonyl", "molecule": "CS(=O)(=O)c1cccc(OCCN)c1", "product": "CS(=O)(=O)c1c[c]cc(OCCN)c1 + [H]", "bond_dissociation_enthalpy_ev": 4.892}
{"substituent": "acetamido", "molecule": "CC(=O)Nc1cccc(OCCN)c1", "product": "CC(=O)Nc1c[c]cc(OCCN)c1 + [H]", "bond_dissociation_enthalpy_ev": 4.893}
{"substituent": "fluoro", "molecule": "NCCOc1cccc(F)c1", "product": "NCCOc1c[c]cc(F)c1 + [H]", "bond_dissociation_enthalpy_ev": 4.894}
{"substituent": "ethynyl", "molecule": "C#Cc1cccc(OCCN)c1", "product": "C#Cc1c[c]cc(OCCN)c1 + [H]", "bond_dissociation_enthalpy_ev": 4.894}
{"substituent": "formyl", "molecule": "NCCOc1cccc(C=O)c1", "product": "NCCOc1c[c]cc(C=O)c1 + [H]", "bond_dissociation_enthalpy_ev": 4.895}
{"substituent": "acetoxy", "molecule": "CC(=O)Oc1cccc(OCCN)c1", "product": "CC(=O)Oc1c[c]cc(OCCN)c1 + [H]", "bond_dissociation_enthalpy_ev": 4.900}
{"substituent": "carboxy", "molecule": "NCCOc1cccc(C(=O)O)c1", "product": "NCCOc1c[c]cc(C(=O)O)c1 + [H]", "bond_dissociation_enthalpy_ev": 4.901}
{"substituent": "trifluoromethyl", "molecule": "NCCOc1cccc(C(F)(F)F)c1", "product": "NCCOc1c[c]cc(C(F)(F)F)c1 + [H]", "bond_dissociation_enthalpy_ev": 4.910}
{"substituent": "cyano", "molecule": "N#Cc1cccc(OCCN)c1", "product": "N#Cc1c[c]cc(OCCN)c1 + [H]", "bond_dissociation_enthalpy_ev": 4.914}
{"substituent": "nitro", "molecule": "NCCOc1cccc([N+](=O)[O-])c1", "product": "NCCOc1c[c]cc([N+](=O)[O-])c1 + [H]", "bond_dissociation_enthalpy_ev": 4.918}